Reaction enthalpies from bond strengths (calculated, isolated molecules, 298.15 K, bond dissociation enthalpies in kJ/mol, ±2 kJ/mol)

O=C(OCF)C(O)Cl + [H][H] -> O=C(CO)OCF + Cl
Broken: C-Cl in O=C(OCF)C(O)Cl 285.6, H-H in [H][H] 435.4
Formed: C-H in O=C(CO)OCF 352.0, Cl-H in Cl 431.1
ΔH = 721.0 - 783.1 = -62.1 kJ/mol

CC#CCC(O)NC(C)=O + S -> CC(=O)NC(O)CS + C#CC
Broken: C-C in CC#CCC(O)NC(C)=O 528.9, S-H in S 380.5
Formed: C-S in CC(=O)NC(O)CS 317.2, C-H in C#CC 558.1
ΔH = 909.4 - 875.3 = 34.1 kJ/mol

COCC1C=CC=CC=C1 + Cl -> ClCOCC1C=CC=CC=C1 + [H][H]
Broken: C-H in COCC1C=CC=CC=C1 403.2, Cl-H in Cl 431.1
Formed: C-Cl in ClCOCC1C=CC=CC=C1 349.3, H-H in [H][H] 435.4
ΔH = 834.3 - 784.7 = 49.6 kJ/mol